Computed conformers (isolated molecules, atoms numbered as in the SMILES, hydrogens last, machine-learned potential, ±0.4 kJ/mol)

C[C@@H](CO)[C@@H]1O[C@@H](C#N)O[C@@H]1Cl

| conformer | shape | ΔE (kJ/mol) |
| --- | --- | --- |
| 1 | C1-C2-C3-O4 60°; C2-C3-O4-H19 168°; C1-C2-C5-O6 176° | 0.00 |
| 2 | C1-C2-C3-O4 -165°; C2-C3-O4-H19 -55°; C1-C2-C5-O6 179°; hydrogen bond O4-H···O6 2.09 Å | 1.95 |
| 3 | C1-C2-C3-O4 -61°; C2-C3-O4-H19 -175°; C1-C2-C5-O6 176° | 4.35 |
| 4 | C1-C2-C3-O4 -63°; C2-C3-O4-H19 75°; C1-C2-C5-O6 177° | 7.25 |
| 5 | C1-C2-C3-O4 177°; C2-C3-O4-H19 178°; C1-C2-C5-O6 39° | 12.93 |

C[C@@H](CO)[C@@H]1O[C@@H](C#N)O[C@H]1Cl

| conformer | shape | ΔE (kJ/mol) |
| --- | --- | --- |
| 1 | C1-C2-C3-O4 60°; C2-C3-O4-H19 166°; C1-C2-C5-O6 180° | 0.00 |
| 2 | C1-C2-C3-O4 -173°; C2-C3-O4-H19 -175°; C1-C2-C5-O6 -73° | 0.33 |
| 3 | C1-C2-C3-O4 58°; C2-C3-O4-H19 168°; C1-C2-C5-O6 60° | 0.55 |
| 4 | C1-C2-C3-O4 -172°; C2-C3-O4-H19 -170°; C1-C2-C5-O6 61° | 3.51 |
| 5 | C1-C2-C3-O4 -166°; C2-C3-O4-H19 -65°; C1-C2-C5-O6 -170°; hydrogen bond O4-H···O6 2.08 Å | 3.56 |

C[C@@H](CO)[C@H]1O[C@@H](C#N)O[C@@H]1Cl

| conformer | shape | ΔE (kJ/mol) |
| --- | --- | --- |
| 1 | C1-C2-C3-O4 -180°; C2-C3-O4-H19 179°; C1-C2-C5-O6 43° | 0.00 |
| 2 | C1-C2-C3-O4 52°; C2-C3-O4-H19 158°; C1-C2-C5-O6 170° | 2.01 |
| 3 | C1-C2-C3-O4 -169°; C2-C3-O4-H19 75°; C1-C2-C5-O6 55° | 2.79 |
| 4 | C1-C2-C3-O4 70°; C2-C3-O4-H19 -175°; C1-C2-C5-O6 58° | 5.02 |
| 5 | C1-C2-C3-O4 -63°; C2-C3-O4-H19 172°; C1-C2-C5-O6 -60° | 7.52 |

C[C@@H](CO)[C@@H]1O[C@@H]1[Si](C)(C)C

| conformer | shape | ΔE (kJ/mol) |
| --- | --- | --- |
| 1 | C1-C2-C3-O4 -168°; C2-C3-O4-H18 -46°; C1-C2-C5-O6 179°; O6-C7-Si8-C9 -7°; hydrogen bond O4-H···O6 2.03 Å | 0.00 |
| 2 | C1-C2-C3-O4 -62°; C2-C3-O4-H18 -176°; C1-C2-C5-O6 171°; O6-C7-Si8-C9 -129° | 8.57 |
| 3 | C1-C2-C3-O4 -61°; C2-C3-O4-H18 -74°; C1-C2-C5-O6 170°; O6-C7-Si8-C9 -129° | 9.89 |
| 4 | C1-C2-C3-O4 -64°; C2-C3-O4-H18 71°; C1-C2-C5-O6 162°; O6-C7-Si8-C9 74° | 11.12 |

C[C@@H](CO)[C@H]1O[C@@H]1[Si](C)(C)C

| conformer | shape | ΔE (kJ/mol) |
| --- | --- | --- |
| 1 | C1-C2-C3-O4 -172°; C2-C3-O4-H18 -53°; C1-C2-C5-O6 -156°; O6-C7-Si8-C9 70°; hydrogen bond O4-H···O6 1.98 Å | 0.00 |
| 2 | C1-C2-C3-O4 55°; C2-C3-O4-H18 44°; C1-C2-C5-O6 -59°; O6-C7-Si8-C9 -49°; hydrogen bond O4-H···O6 2.07 Å | 4.96 |
| 3 | C1-C2-C3-O4 63°; C2-C3-O4-H18 -179°; C1-C2-C5-O6 79°; O6-C7-Si8-C9 -49° | 8.27 |
| 4 | C1-C2-C3-O4 -60°; C2-C3-O4-H18 -180°; C1-C2-C5-O6 77°; O6-C7-Si8-C9 -170° | 9.96 |
| 5 | C1-C2-C3-O4 -64°; C2-C3-O4-H18 175°; C1-C2-C5-O6 -52°; O6-C7-Si8-C9 -170° | 11.02 |

C[C@@H](CO)[C@H]1O[C@H]1[Si](C)(C)C

| conformer | shape | ΔE (kJ/mol) |
| --- | --- | --- |
| 1 | C1-C2-C3-O4 -174°; C2-C3-O4-H18 -179°; C1-C2-C5-O6 74°; O6-C7-Si8-C9 175° | 0.00 |
| 2 | C1-C2-C3-O4 -174°; C2-C3-O4-H18 72°; C1-C2-C5-O6 75°; O6-C7-Si8-C9 49° | 3.61 |
| 3 | C1-C2-C3-O4 60°; C2-C3-O4-H18 -69°; C1-C2-C5-O6 67°; O6-C7-Si8-C9 -112° | 5.40 |
| 4 | C1-C2-C3-O4 -58°; C2-C3-O4-H18 -63°; C1-C2-C5-O6 82°; O6-C7-Si8-C9 53° | 5.82 |
| 5 | C1-C2-C3-O4 59°; C2-C3-O4-H18 -180°; C1-C2-C5-O6 67°; O6-C7-Si8-C9 -108° | 5.85 |